## Reaction thermochemistry, calculated (gas phase, 298.15 K, machine-learned potential, ±1 kcal/mol)

reaction: ΔH (kcal/mol); ΔG (kcal/mol); log10 K
O=Cc1c[nH]c2cc(Cc3ccccc3)ccc12 + chlorine, ClCl ⇌ O=Cc1c[nH]c2cc(Cc3ccccc3Cl)ccc12 + hydrogen chloride, Cl: -29.9; -28.9; 21.2